Computed heats of reaction (gas phase, 298.15 K, ±0.04 eV):

| reaction | type | heat of reaction (eV) |
| --- | --- | --- |
| COc1ccc(C=CC(=O)OCCF)cc1 + C (methane) -> CCF + COC(=O)C=Cc1ccc(OC)cc1 | exchange of groups with methane | 0.148 |
| COc1ccc(C=CC(=O)OCCF)cc1 + C (methane) -> CCOC(=O)C=Cc1ccc(OC)cc1 + CF (fluoromethane) | exchange of groups with methane | 0.188 |
| COc1ccc(C=CC(=O)OCCF)cc1 + O (water) -> COc1ccc(CC(O)C(=O)OCCF)cc1 | addition of water to the C=C bond | -0.277 |
| COc1ccc(C=CC(=O)OCCF)cc1 + [H][H] (hydrogen) -> COc1ccc(CCC(=O)OCCF)cc1 | hydrogenation of the C=C bond | -1.067 |
| C=CC(OCC=Cc1ccc(N)cc1)P(C)C + [H][H] (hydrogen) -> CCC(OCC=Cc1ccc(N)cc1)P(C)C | hydrogenation of the C=C bond | -1.278 |
| C=CC(OCC=Cc1ccc(N)cc1)P(C)C + ClCl (chlorine) -> C=CC(OCC=Cc1ccc(N)cc1Cl)P(C)C + Cl (hydrogen chloride) | chlorination of the aromatic ring | -1.209 |
| C=CC(OCC=Cc1ccc(N)cc1)P(C)C + C (methane) -> C=CC(OC)P(C)C + CC=Cc1ccc(N)cc1 | exchange of groups with methane | 0.224 |
| C=CC(OCC=Cc1ccc(N)cc1)P(C)C + [H][H] (hydrogen) -> C=CC(OCCCc1ccc(N)cc1)P(C)C | hydrogenation of the C=C bond | -1.185 |
| C1CNC2NCCC2C1 + ClCl (chlorine) -> ClC1CNC2NCCC2C1 + Cl (hydrogen chloride) | chlorination of a saturated carbon | -1.328 |
| C1CNC2NCCC2C1 + ClCl (chlorine) -> ClC1CCC2CCNC2N1 + Cl (hydrogen chloride) | chlorination of a saturated carbon | -1.635 |